## Enthalpies of isomers of C5H6F2O2S, calculated (gas phase, 298.15 K, from a machine-learned potential, ±0.2 kcal/mol)

| isomer | ΔH relative to the lowest isomer listed (kcal/mol) |
| --- | --- |
| O=C(/C=C\[C@H](O)S)C(F)F | 1.9 |
| O=C(/C=C/[C@H](O)S)C(F)F | 0.0 |